Calculated positions (bohr), relaxed molecules. Atoms in no particular order

atom	x (bohr)	y (bohr)	z (bohr)
H1	2.677	6.099	-6.248
H2	-1.445	-0.261	5.041
H3	-1.128	-3.434	6.069
H4	4.932	2.278	-4.736
C5	1.643	4.613	-5.307
C6	1.020	-2.606	1.503
O7	3.043	-1.459	-2.503
H8	-4.267	3.057	-3.424
C9	-6.045	-0.532	4.303
H10	-2.053	-0.705	-1.912
H11	3.253	-4.902	-0.977
H12	5.309	0.578	1.174
N13	-1.257	-2.970	2.144
O14	-4.636	-2.523	4.960
H15	-1.952	6.495	-5.591
F16	-8.449	-1.154	4.547
H17	6.061	-2.684	1.408
C18	1.853	-3.399	-1.110
C19	5.232	-1.078	2.384
H20	0.189	-4.132	-2.074
C21	-2.254	2.906	-3.735
C22	-1.968	-2.214	4.645
C23	-0.957	4.835	-4.942
O24	2.686	-1.585	3.144
F25	-5.653	0.228	1.924
C26	2.918	2.489	-4.465
C27	1.595	0.559	-3.251
H28	6.254	-0.734	4.127
F29	-5.602	1.488	5.770
C30	-1.001	0.750	-2.878

Bonds of each atom but hydrogen, with their lengths:
C5: H1 2.040, C23 2.635, C26 2.616
C6: N13 2.393, C18 2.855, O24 2.552
O7: C18 2.668, C27 2.594
C9: O14 2.526, F16 2.495, F25 2.528, F29 2.535
N13: C6 2.393, C22 2.708
O14: C9 2.526, C22 2.704
F16: C9 2.495
C18: C6 2.855, O7 2.668, H11 2.058, H20 2.058
C19: H12 2.052, H17 2.054, O24 2.705, H28 2.050
C21: H8 2.042, C23 2.619, C30 2.637
C22: H2 2.060, H3 2.055, N13 2.708, O14 2.704
C23: C5 2.635, H15 2.041, C21 2.619
O24: C6 2.552, C19 2.705
F25: C9 2.528
C26: H4 2.043, C5 2.616, C27 2.636
C27: O7 2.594, C26 2.636, C30 2.630
F29: C9 2.535
C30: H10 2.039, C21 2.637, C27 2.630

Double bond: C6=N13
Aromatic bonds: C5:C23, C5:C26, C21:C23, C21:C30, C26:C27, C27:C30

SMILES: CO/C(COc1ccccc1)=N\COC(F)(F)F

Atoms in the order of the SMILES: C19, O24, C6, C18, O7, C27, C30, C21, C23, C5, C26, N13, C22, O14, C9, F25, F16, F29

atom	x (bohr)	y (bohr)	z (bohr)
H1	-3.903	3.812	5.023
C2	0.261	1.943	0.565
C3	2.458	-6.031	0.276
C4	2.827	-4.779	-2.161
H5	-3.258	0.406	1.974
C6	-2.241	3.847	3.839
H7	3.687	-6.119	-3.462
H8	4.142	-3.219	-1.894
C9	-0.508	5.795	4.063
O10	-5.232	-2.206	-2.836
H11	-3.215	0.944	-3.622
C12	-1.877	1.903	2.093
H13	-1.358	-2.750	0.302
H14	0.716	-2.921	-5.072
C15	2.016	3.896	0.779
H16	-0.806	7.289	5.423
C17	-0.915	-1.870	-1.515
N18	2.092	-6.993	2.204
H19	3.661	3.874	-0.432
C20	0.334	-3.796	-3.245
C21	-3.339	-0.947	-2.744
H22	-0.991	-5.343	-3.537
O23	0.815	0.145	-1.218
H24	2.998	7.314	2.680
C25	1.629	5.808	2.521

Bonds of each atom but hydrogen, with their lengths:
C2: C12 2.628, C15 2.634, O23 2.592
C3: C4 2.765, N18 2.186
C4: C3 2.765, H7 2.056, H8 2.058, C20 2.891
C6: H1 2.041, C9 2.617, C12 2.638
C9: C6 2.617, H16 2.042, C25 2.635
O10: C21 2.275
C12: C2 2.628, H5 2.040, C6 2.638
C15: C2 2.634, H19 2.043, C25 2.615
C17: H13 2.067, C20 2.874, C21 2.870, O23 2.672
N18: C3 2.186
C20: C4 2.891, H14 2.061, C17 2.874, H22 2.058
C21: O10 2.275, H11 2.089, C17 2.870
O23: C2 2.592, C17 2.672
C25: C9 2.635, C15 2.615, H24 2.041

Double bond: O10=C21
Triple bond: C3#N18
Aromatic bonds: C2:C12, C2:C15, C6:C9, C6:C12, C9:C25, C15:C25

SMILES: N#CCC[C@H](C=O)Oc1ccccc1

Atoms in the order of the SMILES: N18, C3, C4, C20, C17, C21, O10, O23, C2, C12, C6, C9, C25, C15

atom	x (bohr)	y (bohr)	z (bohr)
H1	1.939	7.084	-8.374
H2	0.377	-7.644	5.233
C3	0.901	3.104	-3.187
H4	-0.319	4.773	4.946
H5	1.041	-0.426	-5.194
N6	0.248	4.108	1.158
C7	-0.153	3.319	3.519
C8	1.648	5.577	-7.038
O9	-0.102	-3.471	2.509
N10	0.291	-0.197	-0.177
C11	1.591	3.032	-7.508
C12	0.455	2.300	-0.590
C13	-1.389	-7.343	4.222
C14	-1.885	-4.568	4.033
H15	-2.931	-8.241	5.228
C16	1.159	1.606	-5.288
S17	1.182	6.254	-3.918
C18	-0.106	-0.894	2.171
H19	-1.179	-8.148	2.343
H20	1.842	2.224	-9.363
O21	-3.567	-3.428	5.026
C22	-0.353	0.794	4.169
H23	-0.695	0.187	6.080

Bonds of each atom but hydrogen, with their lengths:
C3: C12 2.755, C16 2.593, S17 3.246
N6: C7 2.521, C12 2.523
C7: H4 2.044, N6 2.521, C22 2.615
C8: H1 2.035, C11 2.589, S17 3.226
O9: C14 2.589, C18 2.599
N10: C12 2.536, C18 2.481
C11: C8 2.589, C16 2.674, H20 2.039
C12: C3 2.755, N6 2.523, N10 2.536
C13: H2 2.057, C14 2.825, H15 2.048, H19 2.055
C14: O9 2.589, C13 2.825, O21 2.262
C16: C3 2.593, H5 2.038, C11 2.674
S17: C3 3.246, C8 3.226
C18: O9 2.599, N10 2.481, C22 2.627
O21: C14 2.262
C22: C7 2.615, C18 2.627, H23 2.034

Double bond: C14=O21
Aromatic bonds: C3:C16, C3:S17, N6:C7, N6:C12, C7:C22, C8:C11, C8:S17, N10:C12, N10:C18, C11:C16, C18:C22

SMILES: CC(=O)Oc1ccnc(-c2cccs2)n1

Atoms in the order of the SMILES: C13, C14, O21, O9, C18, C22, C7, N6, C12, C3, C16, C11, C8, S17, N10

atom	x (bohr)	y (bohr)	z (bohr)
H1	-1.380	-2.693	-3.594
H2	-2.354	2.567	-1.568
C3	-4.868	-0.416	-0.505
H4	-7.138	-2.473	2.024
H5	-1.498	2.792	2.745
C6	2.195	1.428	3.590
H7	7.084	0.967	-3.435
H8	2.002	0.173	-3.373
H9	-6.439	0.133	-1.698
H10	-3.712	-2.403	2.736
C11	5.376	0.134	0.407
O12	0.771	0.401	-4.698
C13	-1.520	-0.644	-3.844
H14	2.458	2.727	5.138
C15	-5.260	-1.842	1.529
C16	6.274	0.573	-1.642
C17	-2.328	0.510	-1.344
C18	0.026	1.493	2.318
H19	-2.941	-0.260	-5.280
H20	5.781	-0.305	4.306
C21	4.282	-0.389	2.900
H22	3.563	-2.322	2.899
O23	-0.375	-0.153	0.386

Bonds of each atom but hydrogen, with their lengths:
C3: H9 2.048, C15 2.515, C17 2.831
C6: H14 2.038, C18 2.515, C21 2.852
C11: C16 2.280, C21 2.772
O12: H8 1.823, C13 2.659
C13: H1 2.069, O12 2.659, C17 2.870, H19 2.056
C15: C3 2.515, H4 2.042, H10 2.042
C16: H7 2.007, C11 2.280
C17: H2 2.069, C3 2.831, C13 2.870, O23 2.692
C18: H5 2.048, C6 2.515, O23 2.570
C21: C6 2.852, C11 2.772, H20 2.057, H22 2.062
O23: C17 2.692, C18 2.570

Double bonds: C3=C15, C6=C18
Triple bond: C11#C16

SMILES: C#CC/C=C\O[C@H](C=C)CO

Atoms in the order of the SMILES: C16, C11, C21, C6, C18, O23, C17, C3, C15, C13, O12